# Geometry and vibrations of NNc1snnc1[C@H](O)c1ccc(F)cn1, C8H8FN5OS, calculated (gas phase, Å, at the energy minimum)

24
NNc1snnc1[C@H](O)c1ccc(F)cn1
N 3.2540 -0.7850 1.4022
N 1.9258 -1.0942 1.0230
C 1.7619 -1.2480 -0.3288
S 3.0319 -1.4162 -1.4481
N 1.9807 -1.6176 -2.7488
N 0.7523 -1.5473 -2.3593
C 0.5782 -1.3419 -1.0316
C -0.8296 -1.2830 -0.4934
O -1.7436 -1.7269 -1.4636
C -1.1763 0.1201 -0.0238
C -2.1048 0.9064 -0.6978
C -2.3753 2.1827 -0.2258
C -1.6987 2.5998 0.9031
F -1.9230 3.8188 1.4097
C -0.7889 1.7685 1.5287
N -0.5317 0.5413 1.0708
H 3.4407 -1.2342 2.2871
H 3.3632 0.2162 1.5194
H 1.1847 -0.5301 1.4341
H -0.8947 -1.9354 0.3838
H -1.2465 -1.8373 -2.2851
H -2.6033 0.5066 -1.5663
H -3.0887 2.8357 -0.7063
H -0.2682 2.1008 2.4168

Harmonic vibrations (cm^-1): 36, 40, 74, 132, 144, 145, 188, 227, 237, 280, 326, 333, 358, 398, 424, 445, 464, 496, 542, 554, 571, 598, 651, 664, 689, 724, 785, 790, 823, 844, 868, 887, 929, 948, 993, 1037, 1043, 1122, 1136, 1142, 1236, 1241, 1264, 1286, 1289, 1302, 1316, 1343, 1362, 1403, 1420, 1466, 1498, 1521, 1595, 1633, 1651, 1688, 3016, 3189, 3213, 3236, 3414, 3473, 3588, 3714
Zero-point energy: 4.677 eV
Entropy at 298.15 K (vibrations below 60 cm^-1 counted as 60): 491.1 J/(mol K)
Rotational constants (GHz): 0.812, 0.306, 0.251